**Enthalpies of isomers of C9H15NO4, calculated (isolated molecules, 298.15 K, from a machine-learned potential, ±0.6 kcal/mol)**

isomer	relative enthalpy (kcal/mol)
CC(=O)O[C@H]1CCC[C@H](OC(C)=O)N1	0.0
CC(=O)CCC(=O)N(C)CCC(=O)O	2.5
COC(=O)[C@H]1CCC[C@@H](OC(C)=O)N1	4.7
O=C(O)[C@H]1COCC[C@H]2COCN[C@@H]21	27.7
CC(=O)NC[C@H](C)OC(=O)C[C@H]1CO1	28.9
O=C[C@H]1[C@H]2N[C@@H](O)C[C@H]2O[C@H]1CCO	41.7